Isomers, computed (gas phase, 298.15 K):

**C8H10O3 (±0.9 kJ/mol)**

isomer,relative enthalpy (kJ/mol)
CC(=O)CC(=O)/C=C/CC=O,0.0
CC(=O)CC(=O)/C=C\CC=O,5.1

**C9H13ClN6O5S (±1.3 kJ/mol)**

isomer,relative enthalpy (kJ/mol)
NS(=O)(=O)[C@@H]1N[C@@H](Cl)[C@H](NO)[C@@H]2CC[C@]12C(=O)c1nnon1,0.0
NS(=O)(=O)[C@@H]1N[C@@H](Cl)[C@@H](NO)[C@H]2CC[C@@]21C(=O)c1nnon1,44.7
NS(=O)(=O)[C@@H]1N[C@@H](Cl)[C@H](NO)[C@@H]2CC[C@@]12C(=O)c1nnon1,49.0
NS(=O)(=O)[C@@H]1N[C@@H](Cl)[C@@H](NO)[C@@H]2CC[C@@]12C(=O)c1nnon1,53.4

**C8H7BrO2 (±2 kJ/mol)**

isomer,relative enthalpy (kJ/mol)
COC(=O)c1ccc(Br)cc1,0.0
CC(=O)Oc1ccc(Br)cc1,3.9

**C13H22O2 (±1 kJ/mol)**

isomer,relative enthalpy (kJ/mol)
COC(=O)[C@@H]1CC[C@H]2CCCCC[C@@H]2C1,0.0
COC(=O)[C@@H]1CC[C@@H]2CCCCC[C@@H]2C1,4.6
COC(=O)[C@@H]1CC[C@H]2CCCCC[C@H]2C1,4.6
COC(=O)[C@@H]1CC[C@@H]2CCCCC[C@H]2C1,16.0